Relaxed molecules: calculated positions (Å); atoms in the order of the SMILES, hydrogens last

atom x y z
N1 -0.658 3.757 -1.815
C2 -0.060 2.914 -1.292
C3 0.678 1.831 -0.648
C4 1.301 0.848 -1.660
C5 1.392 -0.444 -0.861
C6 0.045 -0.500 -0.140
C7 -0.002 -1.494 1.009
C8 -1.343 -1.538 1.709
O9 -2.324 -1.905 0.748
C10 -0.210 0.957 0.285
H11 1.475 2.290 -0.064
H12 0.625 0.716 -2.505
H13 2.255 1.207 -2.044
H14 1.576 -1.319 -1.482
H15 2.202 -0.377 -0.128
H16 -0.717 -0.784 -0.869
H17 0.231 -2.494 0.639
H18 0.764 -1.233 1.746
H19 -1.311 -2.265 2.525
H20 -1.577 -0.559 2.138
H21 -3.175 -1.950 1.183
H22 -1.260 1.228 0.205
H23 0.092 1.114 1.321

Bonds of each atom but hydrogen, with their lengths:
N1: C2 1.158
C2: N1 1.158, C3 1.460
C3: C2 1.460, C4 1.542, C10 1.557, H11 1.089
C4: C3 1.542, C5 1.522, H12 1.090, H13 1.089
C5: C4 1.522, C6 1.529, H14 1.089, H15 1.094
C6: C5 1.529, C7 1.520, C10 1.539, H16 1.092
C7: C6 1.520, C8 1.513, H17 1.091, H18 1.095
C8: C7 1.513, O9 1.421, H19 1.093, H20 1.094
O9: C8 1.421, H21 0.957
C10: C3 1.557, C6 1.539, H22 1.087, H23 1.090

Triple bond: N1#C2

SMILES: N#C[C@@H]1CC[C@@H](CCO)C1

---

atom x y z
N1 -0.946 -0.596 -1.782
N2 -0.585 -0.332 -0.457
C3 0.469 0.426 -0.122
S4 1.551 1.050 -1.214
N5 0.624 0.673 1.221
S6 -0.373 0.119 2.457
H7 -0.207 -1.160 -2.188
H8 -0.909 0.287 -2.284
H9 -1.258 -0.594 0.243
H10 1.443 1.210 1.452
H11 0.191 -1.084 2.672

Bonds of each atom but hydrogen, with their lengths:
N1: N2 1.398, H7 1.014, H8 1.016
N2: N1 1.398, C3 1.341, H9 1.006
C3: N2 1.341, S4 1.659, N5 1.374
S4: C3 1.659
N5: C3 1.374, S6 1.682, H10 1.006
S6: N5 1.682, H11 1.346

Double bond: C3=S4

SMILES: NNC(=S)NS

---

atom x y z
C1 -1.524 0.197 2.131
C2 -0.823 -0.615 1.049
C3 0.101 -1.661 1.661
C4 -0.058 0.291 0.118
C5 -0.759 0.964 -1.027
C6 0.224 -0.143 -1.298
C7 1.549 0.117 -1.900
C8 1.839 1.201 -2.613
Cl9 3.414 1.491 -3.263
H10 -0.790 0.721 2.747
H11 -2.189 0.942 1.695
H12 -2.111 -0.446 2.787
H13 -1.584 -1.129 0.454
H14 0.885 -1.177 2.247
H15 -0.446 -2.331 2.324
H16 0.581 -2.261 0.889
H17 0.733 0.867 0.586
H18 -0.474 1.975 -1.276
H19 -1.806 0.739 -1.169
H20 -0.211 -1.100 -1.565
H21 2.325 -0.622 -1.735
H22 1.128 1.979 -2.843

Bonds of each atom but hydrogen, with their lengths:
C1: C2 1.524, H10 1.092, H11 1.090, H12 1.090
C2: C1 1.524, C3 1.524, C4 1.508, H13 1.094
C3: C2 1.524, H14 1.092, H15 1.090, H16 1.089
C4: C2 1.508, C5 1.502, C6 1.508, H17 1.085
C5: C4 1.502, C6 1.505, H18 1.080, H19 1.080
C6: C4 1.508, C5 1.505, C7 1.478, H20 1.085
C7: C6 1.478, C8 1.329, H21 1.084
C8: C7 1.329, Cl9 1.728, H22 1.079
Cl9: C8 1.728

Double bond: C7=C8

SMILES: CC(C)[C@@H]1C[C@H]1/C=C/Cl

---

atom x y z
C1 1.191 -0.101 2.258
C2 1.173 -0.016 0.927
C3 2.104 -0.790 0.044
C4 0.175 0.895 0.266
C5 0.802 2.028 -0.515
O6 -0.623 0.164 -0.723
S7 -1.646 -0.912 -0.174
C8 -2.746 -0.905 -1.543
O9 -1.012 -2.184 -0.102
O10 -2.303 -0.385 0.977
H11 1.914 -0.721 2.768
H12 0.476 0.440 2.864
H13 2.780 -1.395 0.643
H14 1.537 -1.451 -0.611
H15 2.701 -0.129 -0.586
H16 -0.517 1.279 1.013
H17 1.420 1.644 -1.324
H18 1.425 2.622 0.152
H19 0.029 2.665 -0.940
H20 -2.186 -1.156 -2.438
H21 -3.204 0.075 -1.622
H22 -3.493 -1.666 -1.336

Bonds of each atom but hydrogen, with their lengths:
C1: C2 1.334, H11 1.080, H12 1.082
C2: C1 1.334, C3 1.499, C4 1.504
C3: C2 1.499, H13 1.087, H14 1.090, H15 1.091
C4: C2 1.504, C5 1.512, O6 1.466, H16 1.088
C5: C4 1.512, H17 1.088, H18 1.089, H19 1.088
O6: C4 1.466, S7 1.583
S7: O6 1.583, C8 1.756, O9 1.423, O10 1.426
C8: S7 1.756, H20 1.085, H21 1.085, H22 1.086
O9: S7 1.423
O10: S7 1.426

Double bonds: C1=C2, S7=O9, S7=O10

SMILES: C=C(C)[C@@H](C)OS(C)(=O)=O